# Electron affinities of radicals (calculated, isolated molecules, 298.15 K, ±0.5 kcal/mol)

radical	anion	electron affinity (kcal/mol)
CC(C[NH])C(F)F	CC(C[NH-])C(F)F	26.0
COC1CC[C](C(N)=O)C1	COC1CC[C-](C(N)=O)C1	31.1
[CH2]C(=O)NN1CCC(S(C)(=O)=O)CC1	[CH2-]C(=O)NN1CCC(S(C)(=O)=O)CC1	46.5
CC(=O)NN1CC[C](S(C)(=O)=O)CC1	CC(=O)NN1CC[C-](S(C)(=O)=O)CC1	52.3
[CH2]C(=O)NC(NC(=O)c1ccccc1)OC	[CH2-]C(=O)NC(NC(=O)c1ccccc1)OC	53.0
C#CN1C[C](C=O)CC1=O	C#CN1C[C-](C=O)CC1=O	53.4
C#CN1CC(C=O)[CH]C1=O	C#CN1CC(C=O)[CH-]C1=O	55.8
[CH2]S(=O)(=O)C1CCN(NC(C)=O)CC1	[CH2-]S(=O)(=O)C1CCN(NC(C)=O)CC1	59.8
COC1CCC(C([NH])=O)C1	COC1CCC(C([NH-])=O)C1	65.5
[C]#CN1CC(C=O)CC1=O	[C-]#CN1CC(C=O)CC1=O	70.5
COC([N]C(C)=O)NC(=O)c1ccccc1	COC([N-]C(C)=O)NC(=O)c1ccccc1	79.0
COCC(C)(C)C([O])=O	COCC(C)(C)C(=O)[O-]	80.7
COC([N]C(=O)c1ccccc1)NC(C)=O	COC([N-]C(=O)c1ccccc1)NC(C)=O	82.1
[O]C(=O)c1ncccc1[N+](=O)[O-]	O=C([O-])c1ncccc1[N+](=O)[O-]	93.5
[O]S(=O)(=O)OCC=CCCl	O=S(=O)([O-])OCC=CCCl	114.4